Electron affinities of radicals, computed (gas phase, 298.15 K, ±0.02 eV):

radical: anion, electron affinity (eV)
[NH]c1nc2ccc([N+](=O)[O-])cc2[nH]1: [NH-]c1nc2ccc([N+](=O)[O-])cc2[nH]1, 3.015
NC1=Nc2ccc([N+](=O)[O-])cc2[N]1: Nc1nc2ccc([N+](=O)[O-])cc2[n-]1, 3.361
[O]C1CN1: [O-]C1CN1, 1.828
OC1C[N]1: OC1C[N-]1, 1.393
CCC1CCC(C[NH])C1: CCC1CCC(C[NH-])C1, 0.854